**Isomers of C12H7BrN2 (computed, gas phase, 298.15 K, from a machine-learned potential, ±0.03 eV)**

isomer,enthalpy above the lowest of these (eV)
Brc1cc2cc3ccncc3cc2cn1,0.000
C=Cc1ccc(Br)c2c(C#N)cncc12,0.996